Computed proton affinities of NCOC(=O)C(N)CO (isolated molecules, 298.15 K, ±0.02 eV):

ion formed,atom,proton affinity (eV)
NCOC(=O)C([NH3+])CO,N,9.679
NC(CO)C(=O)OC[NH3+],N,9.418